**Electron affinities of radicals (computed, gas phase, 298.15 K, ±0.02 eV)**

radical,anion,electron affinity (eV)
C1COC2C[N]C2C1,C1COC2C[N-]C2C1,0.808
C1COC2[N]CC2C1,C1COC2[N-]CC2C1,1.126